Conformers, computed (isolated molecules, atoms numbered as in the SMILES, hydrogens last, ±0.1 kcal/mol)

**CO[C@H]1CCS[C@H](OCOc2cccc(CN)c2)C1**

conformer: shape | relative energy (kcal/mol)
1: C1-O2-C3-C4 173°; S6-C7-O8-C9 82°; C7-O8-C9-O10 60°; O8-C9-O10-C11 65°; C9-O10-C11-C12 0°; O2 on C3 axial; O8 on C7 equatorial | 0.00
2: C1-O2-C3-C4 163°; S6-C7-O8-C9 71°; C7-O8-C9-O10 69°; O8-C9-O10-C11 -178°; C9-O10-C11-C12 177°; O2 on C3 equatorial; O8 on C7 axial | 0.21
3: C1-O2-C3-C4 163°; S6-C7-O8-C9 65°; C7-O8-C9-O10 67°; O8-C9-O10-C11 -172°; C9-O10-C11-C12 -9°; O2 on C3 equatorial; O8 on C7 axial | 0.69
4: C1-O2-C3-C4 159°; S6-C7-O8-C9 82°; C7-O8-C9-O10 -72°; O8-C9-O10-C11 -65°; C9-O10-C11-C12 180°; O2 on C3 equatorial; O8 on C7 axial | 0.74
5: C1-O2-C3-C4 171°; S6-C7-O8-C9 67°; C7-O8-C9-O10 69°; O8-C9-O10-C11 -178°; C9-O10-C11-C12 -1° | 4.43

**CO[C@H]1CCS[C@@H](OCOc2cccc(CN)c2)C1**

1: C1-O2-C3-C4 71°; S6-C7-O8-C9 -79°; C7-O8-C9-O10 -66°; O8-C9-O10-C11 -72°; C9-O10-C11-C12 9°; O2 on C3 equatorial; O8 on C7 equatorial | 0.00
2: C1-O2-C3-C4 71°; S6-C7-O8-C9 -80°; C7-O8-C9-O10 -67°; O8-C9-O10-C11 -74°; C9-O10-C11-C12 12°; O2 on C3 equatorial; O8 on C7 equatorial | 0.11
3: C1-O2-C3-C4 75°; S6-C7-O8-C9 -78°; C7-O8-C9-O10 -65°; O8-C9-O10-C11 -73°; C9-O10-C11-C12 12°; O2 on C3 equatorial; O8 on C7 equatorial | 0.15
4: C1-O2-C3-C4 72°; S6-C7-O8-C9 -148°; C7-O8-C9-O10 66°; O8-C9-O10-C11 74°; C9-O10-C11-C12 -13°; O2 on C3 equatorial; O8 on C7 equatorial | 2.31
5: C1-O2-C3-C4 73°; S6-C7-O8-C9 -68°; C7-O8-C9-O10 -166°; O8-C9-O10-C11 -79°; C9-O10-C11-C12 -166°; O2 on C3 equatorial; O8 on C7 equatorial | 3.28

**C[Si](C)(C)[C@H]1C[C@H]1/C=C/Oc1ccccc1**

1: C1-Si2-C5-C6 100°; C6-C7-C8-C9 -33°; C8-C9-O10-C11 -152°; C9-O10-C11-C12 26° | 0.00
2: C1-Si2-C5-C6 -11°; C6-C7-C8-C9 -29°; C8-C9-O10-C11 -4°; C9-O10-C11-C12 -84° | 0.24

**C[Si](C)(C)[C@H]1C[C@H]1/C=C\Oc1ccccc1**

1: C1-Si2-C5-C6 -17°; C6-C7-C8-C9 -160°; C8-C9-O10-C11 149°; C9-O10-C11-C12 154° | 0.00
2: C1-Si2-C5-C6 -147°; C6-C7-C8-C9 -177°; C8-C9-O10-C11 -146°; C9-O10-C11-C12 -159° | 0.12
3: C1-Si2-C5-C6 96°; C6-C7-C8-C9 176°; C8-C9-O10-C11 -152°; C9-O10-C11-C12 24° | 0.18
4: C1-Si2-C5-C6 100°; C6-C7-C8-C9 178°; C8-C9-O10-C11 157°; C9-O10-C11-C12 152° | 0.23

**C[Si](C)(C)[C@H]1C[C@@H]1/C=C/Oc1ccccc1**

1: C1-Si2-C5-C6 -42°; C6-C7-C8-C9 146°; C8-C9-O10-C11 -145°; C9-O10-C11-C12 24° | 0.00
2: C1-Si2-C5-C6 -157°; C6-C7-C8-C9 -100°; C8-C9-O10-C11 -149°; C9-O10-C11-C12 -155° | 0.73
3: C1-Si2-C5-C6 -147°; C6-C7-C8-C9 -93°; C8-C9-O10-C11 151°; C9-O10-C11-C12 156° | 0.77
4: C1-Si2-C5-C6 88°; C6-C7-C8-C9 146°; C8-C9-O10-C11 0°; C9-O10-C11-C12 -92° | 0.85
5: C1-Si2-C5-C6 74°; C6-C7-C8-C9 23°; C8-C9-O10-C11 -148°; C9-O10-C11-C12 -155° | 1.03

**CS/C=C(\O)CSC**

1: C1-S2-C3-C4 -104°; C3-C4-O5-H13 -2°; C3-C4-C6-S7 105°; C4-C6-S7-C8 -70° | 0.00
2: C1-S2-C3-C4 -100°; C3-C4-O5-H13 0°; C3-C4-C6-S7 -111°; C4-C6-S7-C8 -82° | 0.14
3: C1-S2-C3-C4 -164°; C3-C4-O5-H13 160°; C3-C4-C6-S7 -132°; C4-C6-S7-C8 60° | 1.91
4: C1-S2-C3-C4 -54°; C3-C4-O5-H13 -162°; C3-C4-C6-S7 134°; C4-C6-S7-C8 -60° | 1.91
5: C1-S2-C3-C4 54°; C3-C4-O5-H13 -164°; C3-C4-C6-S7 134°; C4-C6-S7-C8 -61° | 2.34